# Calculated reaction energies (gas phase, 298.15 K, from a machine-learned potential, ±0.03 eV)

reaction: heat of reaction (eV) | ΔG (eV) | log10 K
c1cnc2cscc2c1 + O[N+](=O)[O-] ⇌ O=[N+]([O-])c1cnc2cscc2c1 + O: -1.254 | -1.198 | 20.2
O=[N+]([O-])OCCC(F)F + C ⇌ CC(F)F + CCO[N+](=O)[O-]: 0.010 | -0.079 | 1.3
Nc1ccc(C2CCN=N2)cc1 + ClCl ⇌ Nc1ccc(C2CCN=N2)c(Cl)c1 + Cl: -1.304 | -1.272 | 21.5
Cc1csc(C2CC2)n1 + O[N+](=O)[O-] ⇌ Cc1nc(C2CC2)sc1[N+](=O)[O-] + O: -1.121 | -1.058 | 17.9
ClC1=CCC1 + ClCl ⇌ ClC1=CC(Cl)C1 + Cl: -1.297 | -1.280 | 21.6
COP(C)(=O)OCCl + ClCl ⇌ CP(=O)(OCCl)OCCl + Cl: -1.204 | -1.156 | 19.5
C#Cc1ccc(CN)nc1 + ClCl ⇌ C#Cc1cnc(CN)cc1Cl + Cl: -1.244 | -1.219 | 20.6
CCc1ccnc(C#N)n1 + ClCl ⇌ N#Cc1nccc(CCCl)n1 + Cl: -1.229 | -1.193 | 20.2